Isomers of C10H16ClNO2S (calculated, isolated molecules, 298.15 K, from a machine-learned potential, ±0.7 kcal/mol):

isomer                                         enthalpy above the lowest of these (kcal/mol)
CC(=O)[C@@H]1CCCC[C@]1(SCCl)C(N)=O             0.0
CC(=O)N[C@@H]1C[C@]2(Cl)CSCC[C@H]2CO1          3.0
C[C@@H]1C[C@@H]2C[C@@H](NC(=O)CCl)OC[C@@H]2S1  7.4
C#CN[C@@H](CO)[C@@]1(OC)CSC[C@@H](Cl)C1        77.5